## Enthalpies of isomers, calculated (isolated molecules, 298.15 K)

### C15H23N3OS (±4 kJ/mol)

isomer: relative enthalpy (kJ/mol)
C#C[C@H]1NC[C@@H](COc2cnsc2)CCC[C@@H]1N(C)C: 352.8
C#CCC(C)(C)[C@H]1CO[C@H](N(C)c2nccs2)[C@@H](N)C1: 201.4
O=C(C1CCCCCC1)[C@H]1CNCCc2nnsc2C1: 107.1
CC(C)(CCCO)[C@]12Cc3nncnc3C[C@H]1CCS2: 92.2
O[C@H](c1cnccn1)[C@]12CCSC[C@H]1CCCCNC2: 72.2
CC(=O)NC[C@H](C)[C@@H]1CCC[C@@H](Sc2cccnn2)C1: 25.2
O=C(N[C@]12CCCN[C@@H]1CCCCNC2)c1ccsc1: 0.0

### C13H11F3N2 (±1.2 kJ/mol)

C=C[C@H](N/C=C\C(F)(F)F)c1ccc(C#N)cc1: 7.7
C=C[C@H](N/C=C/C(F)(F)F)c1ccc(C#N)cc1: 0.0